Geometry and vibrations of CC(=O)N1CCO[C@H](C(F)(F)F)C1, C7H10F3NO2, computed (isolated molecules, Å, at the energy minimum)

23
CC(=O)N1CCO[C@H](C(F)(F)F)C1 C7H10F3NO2
H 2.115 -1.529 -1.706
H -2.084 1.374 -0.173
H -1.562 -0.812 0.625
F 0.361 -0.705 3.266
C -0.739 -0.367 1.197
F -1.746 -1.134 3.184
C 0.544 -0.434 0.374
H -0.161 2.333 -1.373
H 1.512 -1.344 -3.362
H 0.464 -2.010 -2.099
O 0.709 0.953 -2.949
H 0.724 -1.456 0.058
H 0.814 2.284 0.111
O -1.048 0.952 1.562
C 1.245 -1.282 -2.313
C -1.243 1.765 0.409
C -0.617 -1.160 2.484
C 0.006 1.797 -0.443
N 0.391 0.435 -0.773
H 1.380 -0.102 0.997
F -0.343 -2.442 2.198
C 0.769 0.128 -2.053
H -1.491 2.755 0.780

Harmonic vibrations (cm^-1): 26, 62, 89, 111, 140, 189, 226, 263, 297, 301, 359, 374, 402, 469, 491, 542, 571, 587, 604, 615, 709, 770, 865, 899, 936, 975, 1015, 1036, 1057, 1098, 1100, 1141, 1179, 1184, 1220, 1244, 1274, 1293, 1312, 1321, 1339, 1385, 1395, 1398, 1421, 1450, 1474, 1488, 1491, 1499, 1504, 1510, 1732, 3007, 3015, 3029, 3029, 3052, 3124, 3132, 3145, 3163, 3175
Zero-point energy: 111.9 kcal/mol
Entropy at 298.15 K (vibrations below 60 cm^-1 counted as 60): 457.3 J/(mol K)
Rotational constants (GHz): 1.479, 0.487, 0.403